Calculated positions (Å), a relaxed molecule. Atoms in the order of the SMILES, hydrogens last

C=C[C@@H](CC#N)C[C@H](C=C)C(=O)OC

atom  x (Å)   y (Å)   z (Å)
C1    1.897   1.585   -1.320
C2    2.015   0.820   -0.238
C3    1.482   -0.578  -0.135
C4    2.612   -1.578  0.166
C5    3.255   -1.312  1.454
N6    3.739   -1.071  2.476
C7    0.381   -0.690  0.923
C8    -0.847  0.165   0.618
C9    -1.884  0.008   1.698
C10   -2.365  1.017   2.419
C11   -1.472  -0.264  -0.693
O12   -1.547  -1.405  -1.078
O13   -1.966  0.780   -1.371
C14   -2.641  0.434   -2.586
H15   2.292   2.591   -1.344
H16   1.396   1.226   -2.211
H17   2.515   1.209   0.645
H18   1.067   -0.869  -1.103
H19   2.215   -2.592  0.185
H20   3.373   -1.529  -0.612
H21   0.068   -1.733  1.002
H22   0.776   -0.392  1.897
H23   -0.575  1.217   0.535
H24   -2.231  -1.005  1.874
H25   -3.099  0.850   3.194
H26   -2.032  2.033   2.254
H27   -1.962  -0.078  -3.262
H28   -3.487  -0.216  -2.375
H29   -2.973  1.373   -3.012

Double bonds: C1=C2, C9=C10, C11=O12
Triple bond: C5#N6

Angles: C1–C2–C3 124°, C2–C3–C4 111°, C2–C3–C7 112°, C4–C3–C7 110°, C3–C4–C5 112°, C4–C5–N6 178°, C3–C7–C8 114°, C7–C8–C9 111°, C7–C8–C11 110°, C9–C8–C11 108°, C8–C9–C10 124°, C8–C11–O12 125°, C8–C11–O13 112°, O12–C11–O13 124°, C11–O13–C14 115°